## Computed reaction energies (isolated molecules, 298.15 K, ±2 kJ/mol)

reaction	type	reaction enthalpy (kJ/mol)
C=CCC(=O)CC1CO1 + methylamine (CN) ⇌ C=CCC(CC1CO1)=NC + water (O)	imine formation with methylamine	-4
C=CCC(=O)CS + hydroxylamine (NO) ⇌ C=CCC(CS)=NO + water (O)	oxime formation	-50
C=CCCC(=O)F + hydrogen bromide (Br) ⇌ CC(Br)CCC(=O)F	addition of hydrogen bromide to the C=C bond	-86
CC#CCC(=O)F + chlorine (ClCl) ⇌ CC#CC(Cl)C(=O)F + hydrogen chloride (Cl)	chlorination of a saturated carbon	-92